# Reaction energies, computed (isolated molecules, 298.15 K, ±0.5 kcal/mol)

{"reaction": "C=CCCB(C)C + ClCl -> C=CC(Cl)CB(C)C + Cl", "reaction_enthalpy_kcal_per_mol": -31.8, "gibbs_energy_of_reaction_kcal_per_mol": -31.2, "log10_k": 22.9}
{"reaction": "C=CCCB(C)C + O -> CB(C)CCC(C)O", "reaction_enthalpy_kcal_per_mol": -17.5, "gibbs_energy_of_reaction_kcal_per_mol": -3.5, "log10_k": 2.5}